# Reaction enthalpies from bond strengths (computed, isolated molecules, 298.15 K, bond dissociation enthalpies in kJ/mol, ±2 kJ/mol)

COCC(Oc1ccccc1)c1ccccc1 + Cl → COCC(Cl)Oc1ccccc1 + c1ccccc1
Broken: C-C in COCC(Oc1ccccc1)c1ccccc1 419.6, Cl-H in Cl 431.1
Formed: C-Cl in COCC(Cl)Oc1ccccc1 346.5, C-H in c1ccccc1 471.0
ΔH = 850.7 - 817.5 = 33.2 kJ/mol

C#Cc1cncc(C(C)=O)c1 + [H][H] → CC=O + C#Cc1cccnc1
Broken: C-C in C#Cc1cncc(C(C)=O)c1 408.4, H-H in [H][H] 435.4
Formed: C-H in CC=O 372.9, C-H in C#Cc1cccnc1 474.0
ΔH = 843.8 - 846.9 = -3.1 kJ/mol

O=C1CCCN1c1ccccc1 + Cl → O=C1C(Cl)CCN1c1ccccc1 + [H][H]
Broken: C-H in O=C1CCCN1c1ccccc1 395.1, Cl-H in Cl 431.1
Formed: C-Cl in O=C1C(Cl)CCN1c1ccccc1 320.5, H-H in [H][H] 435.4
ΔH = 826.2 - 755.9 = 70.3 kJ/mol